**Reaction energies (calculated, gas phase, 298.15 K, ±0.6 kcal/mol)**

{"reaction": "C=Cc1csc(C#N)n1 + BrBr → N#Cc1nc(C(Br)CBr)cs1", "reaction_enthalpy_kcal_per_mol": -25.3, "gibbs_energy_of_reaction_kcal_per_mol": -13.9}
{"reaction": "C#CC(C)CC=O + [H][H] → C#CC(C)CCO", "reaction_enthalpy_kcal_per_mol": -17.4, "gibbs_energy_of_reaction_kcal_per_mol": -8.9}
{"reaction": "N#CCCCCCS + C → C#N + CCCCCCS", "reaction_enthalpy_kcal_per_mol": 10.3, "gibbs_energy_of_reaction_kcal_per_mol": 9.4}
{"reaction": "O=C(O)c1ncns1 + ClCl → O=C(O)c1nc(Cl)ns1 + Cl", "reaction_enthalpy_kcal_per_mol": -26.3, "gibbs_energy_of_reaction_kcal_per_mol": -25.8}